Reaction energies (calculated, gas phase, 298.15 K, ±0.8 kcal/mol):

reaction,reaction enthalpy (kcal/mol)
O=C(COC(F)(F)F)Oc1ccccc1 + ClCl = O=C(COC(F)(F)F)Oc1ccc(Cl)cc1 + Cl,-28.6
O=C(COC(F)(F)F)c1ccccc1 + NO = ON=C(COC(F)(F)F)c1ccccc1 + O,-10.5
O=C(COc1ccccc1)C(F)(F)F + ClCl = O=C(C(Cl)Oc1ccccc1)C(F)(F)F + Cl,-27.3
O=C(COc1ccccc1)c1ccccc1 + C = CC(=O)c1ccccc1 + COc1ccccc1,2.0
O=C(C[N+](=O)[O-])C(F)F + ClCl = O=C(C[N+](=O)[O-])C(F)(F)Cl + Cl,-27.2
O=C(C[N+](=O)[O-])Oc1ccccc1 + ClCl = O=C(C[N+](=O)[O-])Oc1cccc(Cl)c1 + Cl,-28.4